Computed tautomeric equilibria (isolated molecules, 298.15 K, ±0.5 kcal/mol)

tautomer A: tautomer B; ΔH (A to B) (kcal/mol); ΔG (A to B) (kcal/mol); B at equilibrium (%)
NC(O)=C1CCC(=O)C(O)C1: NC(=O)C1CCC(=O)C(O)C1; -22.7; -22.8; >99
N=C(O)C1C=C(O)C(O)CC1: NC(=O)C1CCC(=O)C(O)C1; -22.2; -22.5; >99
NC(O)=C1C=C(O)C(O)CC1: NC(=O)C1CCC(=O)C(O)C1; -30.2; -30.2; >99
NC(=O)C1C=C(O)C(O)CC1: NC(=O)C1CCC(=O)C(O)C1; -10.8; -10.7; >99
N=C(O)C1CC=C(O)C([N+](=O)[O-])C1: NC(=O)C1CCC(=O)C([N+](=O)[O-])C1; -17.9; -18.5; >99
N=C(O)C1CC=C(O)C(=[N+]([O-])O)C1: NC(=O)C1CCC(=O)C([N+](=O)[O-])C1; -26.2; -26.6; >99
NC(O)=C1CCC(=O)C([N+](=O)[O-])C1: NC(=O)C1CCC(=O)C([N+](=O)[O-])C1; -23.2; -23.1; >99
N=C(O)C1CCC(O)=C([N+](=O)[O-])C1: NC(=O)C1CCC(=O)C([N+](=O)[O-])C1; -10.0; -11.1; >99
NC(O)=C1CCC(=O)C(c2ccccc2)C1: NC(=O)C1CCC(=O)C(c2ccccc2)C1; -23.4; -22.9; >99
NC(O)=C1CCC(O)=C(c2ccccc2)C1: NC(=O)C1CCC(=O)C(c2ccccc2)C1; -28.5; -28.5; >99
NC(=O)C1CCC(O)=C(c2ccccc2)C1: NC(=O)C1CCC(=O)C(c2ccccc2)C1; -4.7; -4.1; >99
NC(=O)C1CC=C(O)C(c2ccccc2)C1: NC(=O)C1CCC(=O)C(c2ccccc2)C1; -7.7; -7.6; >99
NC(O)=C1CC=C(O)CC1: NC(=O)C1CCC(=O)CC1; -33.3; -33.8; >99
N=C(O)C1CC=C(O)CC1: NC(=O)C1CCC(=O)CC1; -20.1; -21.0; >99
NC(=O)C1CC=C(O)CC1: NC(=O)C1CCC(=O)CC1; -8.9; -9.0; >99
N=C(O)C1CCC(=O)CC1: NC(=O)C1CCC(=O)CC1; -11.6; -12.3; >99
NC(O)=C1CCCCC1=O: NC(=O)C1CCCCC1=O; -3.4; -3.8; >99
NC(O)=C1CCCC=C1O: NC(=O)C1CCCCC1=O; -26.4; -26.4; >99
N=C(O)C1=C(O)CCCC1: NC(=O)C1CCCCC1=O; -12.5; -13.2; >99
NC(=O)C1=C(O)CCCC1: NC(=O)C1CCCCC1=O; 1.5; 1.1; 13
N=C1CC(Br)CCC1O: NC1CC(Br)CCC1=O; -4.2; -4.9; >99
NC1=CC(Br)CCC1O: NC1CC(Br)CCC1=O; -6.8; -7.1; >99
NC1=C(O)CCC(Br)C1: NC1CC(Br)CCC1=O; -5.4; -5.6; >99
NC1CC(Br)CC=C1O: NC1CC(Br)CCC1=O; -8.2; -8.8; >99